# Computed isomers (gas phase, 298.15 K)

## C6H9NO3S (±0.009 eV)

{"isomer": "C=C/C=C(\\C(N)=O)S(C)(=O)=O", "enthalpy_above_the_lowest_of_these_ev": 0.000}
{"isomer": "C=C/C=C(/C(N)=O)S(C)(=O)=O", "enthalpy_above_the_lowest_of_these_ev": 0.076}

## C11H17N3OS2 (±0.012 eV)

{"isomer": "ON(CN[C@@H]1C[C@H]2CCS[C@H]2C1)c1ccns1", "enthalpy_above_the_lowest_of_these_ev": 0.000}
{"isomer": "ON(CN[C@@H]1C[C@@H]2CCS[C@@H]2C1)c1ccns1", "enthalpy_above_the_lowest_of_these_ev": 0.001}
{"isomer": "ON(CN[C@@H]1C[C@H]2CCS[C@@H]2C1)c1ccns1", "enthalpy_above_the_lowest_of_these_ev": 0.307}
{"isomer": "ON(CN[C@@H]1C[C@@H]2CCS[C@H]2C1)c1ccns1", "enthalpy_above_the_lowest_of_these_ev": 0.316}

## C5H6N6OS (±0.02 eV)

{"isomer": "CCc1snnc1Nc1nnno1", "enthalpy_above_the_lowest_of_these_ev": 0.000}
{"isomer": "Cn1nnc(COc2cnns2)n1", "enthalpy_above_the_lowest_of_these_ev": 0.050}

## C11H10O (±0.01 eV)

{"isomer": "C=C/C=C/C(=O)c1ccccc1", "enthalpy_above_the_lowest_of_these_ev": 0.000}
{"isomer": "C=C/C=C\\C(=O)c1ccccc1", "enthalpy_above_the_lowest_of_these_ev": 0.075}

## C11H7F3OS (±0.03 eV)

{"isomer": "FC(F)(F)Oc1ccc(-c2cccs2)cc1", "enthalpy_above_the_lowest_of_these_ev": 0.000}
{"isomer": "FC(F)(F)Oc1ccc(-c2ccccc2)s1", "enthalpy_above_the_lowest_of_these_ev": 0.209}
{"isomer": "FC(F)(F)[C@@H]1CSc2c1oc1ccccc21", "enthalpy_above_the_lowest_of_these_ev": 0.228}
{"isomer": "FC(F)(F)c1ccc(Oc2ccccc2)s1", "enthalpy_above_the_lowest_of_these_ev": 0.637}

## C5H6ClFO2 (±0.008 eV)

{"isomer": "O=C(Cl)/C=C/[C@@H](O)CF", "enthalpy_above_the_lowest_of_these_ev": 0.000}
{"isomer": "O=C(Cl)/C=C\\[C@@H](O)CF", "enthalpy_above_the_lowest_of_these_ev": 0.067}

## C12H16BrN5O3S (±0.014 eV)

{"isomer": "CS(=O)(=O)[C@@H]1C[C@H](O[C@@H](Br)/C=N\\c2ccnnc2)N1/C=C/N", "enthalpy_above_the_lowest_of_these_ev": 0.000}
{"isomer": "CS(=O)(=O)[C@@H]1C[C@H](O[C@@H](Br)/C=N/c2ccnnc2)N1/C=C/N", "enthalpy_above_the_lowest_of_these_ev": 0.040}
{"isomer": "CS(=O)(=O)[C@@H]1C[C@@H](O[C@@H](Br)/C=N\\c2ccnnc2)N1/C=C/N", "enthalpy_above_the_lowest_of_these_ev": 0.052}
{"isomer": "CS(=O)(=O)[C@@H]1C[C@@H](O[C@H](Br)/C=N/c2ccnnc2)N1/C=C/N", "enthalpy_above_the_lowest_of_these_ev": 0.156}

## C12H16O4S (±0.012 eV)

{"isomer": "CO[C@@H]1C[C@H]1[C@H](Oc1ccccc1)S(C)(=O)=O", "enthalpy_above_the_lowest_of_these_ev": 0.000}
{"isomer": "CO[C@@H]1C[C@H]1[C@@H](Oc1ccccc1)S(C)(=O)=O", "enthalpy_above_the_lowest_of_these_ev": 0.002}
{"isomer": "CO[C@@H]1C[C@@H]1[C@H](Oc1ccccc1)S(C)(=O)=O", "enthalpy_above_the_lowest_of_these_ev": 0.004}
{"isomer": "CO[C@@H]1C[C@@H]1[C@@H](Oc1ccccc1)S(C)(=O)=O", "enthalpy_above_the_lowest_of_these_ev": 0.039}